# Reaction energies (calculated, isolated molecules, 298.15 K, ±0.6 kcal/mol)

{"reaction": "CN1CCN(Br)CC1Cl + Cl → CN1CCN(Br)CC1 + ClCl", "type": "reverse of the chlorination of a saturated carbon", "delta_h_kcal_per_mol": 32.2}
{"reaction": "CN1CCN(Br)C(Cl)C1 + Cl → CN1CCN(Br)CC1 + ClCl", "type": "reverse of the chlorination of a saturated carbon", "delta_h_kcal_per_mol": 29.9}